## Calculated conformers (gas phase, atoms numbered as in the SMILES, hydrogens last, from a machine-learned potential, ±0.4 kJ/mol)

### CN(CS)c1c[nH]c(C(=O)Nc2cc(C(F)F)ccc2C(F)F)c1

conformer	shape	ΔE (kJ/mol)
1	C1-N2-C3-S4 -69°; N2-C3-S4-H30 81°; C1-N2-C5-C6 -9°; N7-C8-C9-O10 -2°; C8-C9-N11-C12 178°	0.00
2	C1-N2-C3-S4 -69°; N2-C3-S4-H30 81°; C1-N2-C5-C6 149°; N7-C8-C9-O10 -1°; C8-C9-N11-C12 -180°	3.15
3	C1-N2-C3-S4 70°; N2-C3-S4-H30 -80°; C1-N2-C5-C6 -157°; N7-C8-C9-O10 0°; C8-C9-N11-C12 -178°	4.34
4	C1-N2-C3-S4 69°; N2-C3-S4-H30 -82°; C1-N2-C5-C6 -149°; N7-C8-C9-O10 1°; C8-C9-N11-C12 180°	4.46
5	C1-N2-C3-S4 -69°; N2-C3-S4-H30 -62°; C1-N2-C5-C6 -179°; N7-C8-C9-O10 1°; C8-C9-N11-C12 -179°	15.19

### CN(/C=C\CC(=O)O)Cc1cccs1

conformer	shape	ΔE (kJ/mol)
1	C1-N2-C3-C4 137°; C3-C4-C5-C6 -66°; C4-C5-C6-O7 -123°; C5-C6-O8-H22 -5°; C1-N2-C9-C10 -165°	0.00
2	C1-N2-C3-C4 -161°; C3-C4-C5-C6 -90°; C4-C5-C6-O7 94°; C5-C6-O8-H22 176°; C1-N2-C9-C10 78°	0.37
3	C1-N2-C3-C4 -170°; C3-C4-C5-C6 -104°; C4-C5-C6-O7 25°; C5-C6-O8-H22 -177°; C1-N2-C9-C10 93°	4.34

### FC(F)(F)c1ccc([C@@H]2CCC=C2Cl)cc1

conformer	shape	ΔE (kJ/mol)
1	F1-C2-C5-C6 30°; C7-C8-C9-C10 68°	0.00
2	F1-C2-C5-C6 -91°; C7-C8-C9-C10 -124°	1.34

### CN(C)c1cscc1S

conformer	shape	ΔE (kJ/mol)
1	C1-N2-C4-C5 108°; C7-C8-S9-H18 154°	0.00
2	C1-N2-C4-C5 110°; C7-C8-S9-H18 -6°	6.63
3	C1-N2-C4-C5 -112°; C7-C8-S9-H18 -106°	20.99
4	C1-N2-C4-C5 115°; C7-C8-S9-H18 0°	21.25

### CC[C@@H]1CCN(C(C)(C)C)C(=O)C1

conformer	shape	ΔE (kJ/mol)
1	C1-C2-C3-C4 -179°; C5-N6-C7-C8 -21°	0.00
2	C1-C2-C3-C4 58°; C5-N6-C7-C8 -22°	4.00
3	C1-C2-C3-C4 -62°; C5-N6-C7-C8 -101°	6.92
4	C1-C2-C3-C4 -179°; C5-N6-C7-C8 -130°	7.14
5	C1-C2-C3-C4 -64°; C5-N6-C7-C8 116°	7.66

### CC(C)(C)[C@@H]1CCC[C@@H]2C[C@@H](OC(=O)NNc3cc[nH]c3)[C@@H]2C1

conformer	shape	ΔE (kJ/mol)
1	C1-C2-C5-C6 -54°; C10-C11-O12-C13 -81°; C11-O12-C13-O14 -1°; O12-C13-N15-N16 -172°; C13-N15-N16-C17 -86°	0.00
2	C1-C2-C5-C6 -167°; C10-C11-O12-C13 173°; C11-O12-C13-O14 2°; O12-C13-N15-N16 -169°; C13-N15-N16-C17 -94°	8.61
3	C1-C2-C5-C6 54°; C10-C11-O12-C13 -170°; C11-O12-C13-O14 19°; O12-C13-N15-N16 34°; C13-N15-N16-C17 50°	9.38
4	C1-C2-C5-C6 -66°; C10-C11-O12-C13 -175°; C11-O12-C13-O14 -2°; O12-C13-N15-N16 173°; C13-N15-N16-C17 84°	12.22
5	C1-C2-C5-C6 -56°; C10-C11-O12-C13 172°; C11-O12-C13-O14 1°; O12-C13-N15-N16 162°; C13-N15-N16-C17 -57°	16.40